Calculated positions (Å) and forces (kcal/mol/Å, ±0.2), distorted molecules. Atoms in the order of the SMILES, hydrogens last

# C=CCC=C=CO

Energy above the relaxed shape: 90.3 kcal/mol

atom x y z Fx Fy Fz
C1 -2.501 0.062 1.694 8.4 -343.8 66.6
C2 -1.654 -0.532 0.927 53.9 -23.5 -78.7
C3 -1.025 0.381 -0.121 108.3 -99.2 27.9
C4 0.580 0.347 0.218 -25.6 -27.0 -11.9
C5 1.467 -0.181 -0.594 90.4 -18.0 -84.2
C6 2.512 -0.593 -1.550 -184.5 165.2 129.3
O7 3.239 0.239 -2.227 22.4 82.9 -56.2
H8 -3.042 -0.729 2.421 24.9 44.7 -28.0
H9 -2.797 0.879 1.849 -84.3 278.4 27.7
H10 -1.334 -1.681 0.888 -25.1 64.4 7.9
H11 -1.035 -0.046 -1.119 -14.3 16.9 -4.2
H12 -1.136 1.356 0.110 -40.1 74.8 -3.9
H13 0.897 0.541 1.250 -8.2 5.6 -6.4
H14 2.710 -1.507 -1.412 53.9 -157.4 -1.4
H15 2.821 1.171 -2.347 20.1 -64.0 15.6

Bond to hydrogen, length, relaxed length, force on H away from its neighbour:
C1–H8 1.203 1.081 -57.5
C1–H9 0.883 1.082 290.8
C2–H10 1.193 1.084 -69.0
C3–H11 1.086 1.090 -2.7
C3–H12 1.008 1.094 75.9
C4–H13 1.097 1.087 -7.4
C6–H14 0.945 1.079 163.3
O7–H15 1.028 0.961 -68.0

# C#CCC(=O)CC(=O)C(=O)O

Energy above the relaxed shape: 63.3 kcal/mol

atom x y z Fx Fy Fz
C1 1.424 -0.436 3.297 4.2 -4.8 -5.8
C2 1.130 0.283 2.391 -49.4 80.5 -62.1
C3 0.513 1.337 1.298 -109.1 -70.7 194.7
C4 -0.512 0.631 0.584 -80.0 -16.9 -93.1
O5 -1.611 1.110 0.221 51.3 -6.0 34.5
C6 -0.239 -0.756 0.031 -138.9 -39.0 -8.8
C7 -0.773 -0.940 -1.468 174.5 164.2 94.9
O8 -1.581 -1.575 -1.910 -136.1 -118.0 -60.6
C9 0.004 0.116 -2.385 -33.9 3.3 -46.9
O10 0.867 0.874 -2.013 -27.0 -26.1 -18.3
O11 -0.643 0.082 -3.678 28.2 -12.2 62.8
H12 1.841 -1.215 3.821 11.4 -23.4 27.2
H13 1.277 1.616 0.848 151.9 57.3 -114.3
H14 0.038 2.208 1.797 11.0 -15.0 -0.6
H15 0.738 -1.021 0.009 66.3 -28.9 12.3
H16 -1.059 -1.493 0.522 58.9 31.1 -7.2
H17 -1.277 -0.681 -3.553 16.6 24.6 -8.8

Bond to hydrogen, length, relaxed length, force on H away from its neighbour:
C1–H12 1.027 1.062 36.2
C3–H13 0.930 1.094 197.4
C3–H14 1.111 1.088 -16.7
C6–H15 1.013 1.090 71.3
C6–H16 1.207 1.089 -61.9
O11–H17 1.000 0.972 -30.4

# C#CCC(C)C

Energy above the relaxed shape: 36.5 kcal/mol

atom x y z Fx Fy Fz
C1 -2.580 1.304 -1.015 158.2 -48.3 5.4
C2 -1.357 0.938 -0.990 -152.5 44.3 -27.9
C3 -0.041 0.403 -1.041 48.1 14.9 28.0
C4 0.367 0.183 0.520 61.1 -7.9 -60.4
C5 1.884 -0.399 0.365 3.2 133.1 59.4
C6 -0.483 -0.871 1.144 -10.8 -72.1 -52.9
H7 -3.488 1.756 -1.169 -34.6 14.4 -0.7
H8 0.720 1.202 -1.464 -35.5 -38.7 14.5
H9 0.026 -0.564 -1.634 -1.2 27.1 18.5
H10 0.345 1.204 1.019 1.4 -33.0 -10.9
H11 1.962 -1.172 -0.296 -0.8 -54.0 -29.6
H12 2.251 -0.538 1.399 0.5 -16.9 -15.5
H13 2.617 0.457 -0.035 -39.4 -37.6 14.7
H14 -0.228 -1.226 2.097 14.4 4.9 36.6
H15 -0.417 -1.922 0.544 3.4 55.7 18.7
H16 -1.537 -0.699 1.118 -15.5 14.0 2.1

Bond to hydrogen, length, relaxed length, force on H away from its neighbour:
C1–H7 1.026 1.061 37.1
C3–H8 1.182 1.091 -54.2
C3–H9 1.136 1.093 -32.8
C4–H10 1.137 1.094 -34.5
C5–H11 1.020 1.092 60.0
C5–H12 1.106 1.090 -12.2
C5–H13 1.196 1.090 -56.0
C6–H14 1.048 1.091 35.1
C6–H15 1.212 1.092 -57.4
C6–H16 1.068 1.090 17.5

# CP(C)C(CO)CO

Energy above the relaxed shape: 188.5 kcal/mol

atom x y z Fx Fy Fz
C1 2.446 0.508 -0.503 -365.4 231.3 -215.6
P2 0.800 -0.173 0.404 132.5 22.0 116.1
C3 0.989 -1.919 0.288 45.1 -87.1 -93.6
C4 -0.588 0.341 -0.394 159.1 68.5 -165.0
C5 -0.972 1.619 -0.062 -48.2 193.2 98.9
O6 -1.405 1.585 1.465 14.8 9.5 -56.5
C7 -1.647 -0.381 -0.406 -111.2 -365.1 76.0
O8 -1.999 -0.962 0.986 7.2 -1.7 -44.4
H9 3.004 0.013 -0.104 281.4 -202.8 184.5
H10 2.138 0.121 -1.489 23.0 -1.7 -2.7
H11 2.353 1.660 -0.666 22.2 -51.5 26.6
H12 0.200 -2.405 0.877 4.0 0.0 -11.2
H13 2.035 -2.505 0.498 -53.3 50.9 2.2
H14 0.947 -2.272 -0.977 -10.4 16.5 76.7
H15 -0.203 0.259 -1.506 -18.9 19.3 24.6
H16 -1.877 2.097 -0.471 0.4 -28.1 -11.5
H17 -0.354 2.564 -0.058 13.6 -37.0 -7.3
H18 -0.513 1.501 1.806 2.8 -6.2 19.4
H19 -1.442 -1.676 -0.731 -4.5 89.8 -7.9
H20 -2.536 -0.225 -0.793 -85.9 43.5 -52.5
H21 -2.099 -0.149 1.421 -8.4 36.7 43.2

Bond to hydrogen, length, relaxed length, force on H away from its neighbour:
C1–H9 0.846 1.090 391.3
C1–H10 1.103 1.091 -3.4
C1–H11 1.167 1.089 -56.3
C3–H12 1.098 1.089 -8.9
C3–H13 1.217 1.089 -69.9
C3–H14 1.314 1.091 -77.9
C4–H15 1.180 1.095 -30.7
C5–H16 1.102 1.090 -8.2
C5–H17 1.129 1.094 -23.5
O6–H18 0.959 0.965 10.0
C7–H19 1.351 1.089 -84.9
C7–H20 0.982 1.096 105.4
O8–H21 0.927 0.963 53.3

# C=C/C=N\c1ccc(Cl)cc1

Energy above the relaxed shape: 11.3 kcal/mol

atom x y z Fx Fy Fz
C1 3.230 0.928 0.986 50.6 0.5 -23.8
C2 2.001 0.574 0.751 -57.1 -12.8 13.2
C3 1.011 0.531 1.886 27.1 0.8 -67.5
N4 -0.211 0.263 1.798 -33.8 -20.5 -6.0
C5 -0.770 -0.111 0.537 -20.9 54.9 -13.6
C6 -0.856 -1.422 0.096 48.9 -20.7 73.1
C7 -1.402 -1.800 -1.058 -44.3 31.9 -55.7
C8 -2.004 -0.753 -1.828 -1.8 -49.9 -24.3
Cl9 -2.781 -1.172 -3.346 3.3 -3.0 4.9
C10 -2.003 0.555 -1.488 33.1 6.8 60.1
C11 -1.379 0.903 -0.256 5.4 -53.0 -13.0
H12 3.967 0.911 0.180 -4.9 4.3 6.7
H13 3.594 1.161 1.949 5.1 6.5 22.0
H14 1.678 0.322 -0.249 -3.4 -1.4 0.7
H15 1.421 0.819 2.796 11.6 9.9 42.3
H16 -0.384 -2.167 0.761 -7.9 6.7 -10.8
H17 -1.467 -2.820 -1.380 1.1 -3.9 -2.5
H18 -2.400 1.323 -2.081 -13.9 14.3 -18.5
H19 -1.347 1.909 0.026 1.9 28.4 12.6

Bond to hydrogen, length, relaxed length, force on H away from its neighbour:
C1–H12 1.092 1.080 -8.3
C1–H13 1.056 1.082 23.3
C2–H14 1.081 1.082 0.7
C3–H15 1.039 1.088 44.4
C6–H16 1.105 1.081 -14.4
C7–H17 1.072 1.080 4.4
C10–H18 1.048 1.079 26.2
C11–H19 1.045 1.081 30.8

# CS(=O)(=O)[C@@H](C=O)/C=C/c1ccco1

Energy above the relaxed shape: 7.6 kcal/mol

atom x y z Fx Fy Fz
C1 0.734 2.207 1.677 -0.1 0.6 -0.2
S2 -0.995 1.861 1.689 -0.1 0.7 -0.4
O3 -1.224 0.701 2.496 -0.1 -0.3 0.2
O4 -1.708 3.078 1.958 0.1 -0.3 0.0
C5 -1.358 1.418 -0.031 0.0 0.1 0.5
C6 -1.313 2.708 -0.834 1.6 0.0 -1.0
O7 -0.372 3.008 -1.527 -1.1 -0.4 0.9
C8 -0.448 0.353 -0.542 0.3 -0.2 -0.7
C9 -0.556 -0.929 -0.167 -0.6 -0.9 0.9
C10 0.312 -1.985 -0.619 2.4 -8.3 0.1
C11 0.354 -3.315 -0.319 19.4 -26.0 -9.3
C12 1.466 -3.946 -1.068 -48.1 175.2 -4.7
C13 1.972 -2.829 -1.763 -5.2 -43.4 14.9
O14 1.302 -1.676 -1.504 4.5 -13.4 -0.2
H15 1.273 1.295 1.442 0.2 -0.3 -0.1
H16 0.939 2.992 0.953 -0.2 -0.3 0.4
H17 0.965 2.543 2.685 0.1 0.1 -0.1
H18 -2.395 1.086 0.062 0.1 -0.1 -0.1
H19 -2.179 3.371 -0.719 -0.4 0.2 0.1
H20 0.327 0.670 -1.226 0.1 0.1 0.0
H21 -1.323 -1.228 0.538 0.1 -0.1 -0.1
H22 -0.308 -3.828 0.356 -2.0 1.7 1.2
H23 1.775 -4.884 -1.087 28.8 -87.3 -1.7
H24 2.788 -2.750 -2.457 0.2 2.6 -0.6

Bond to hydrogen, length, relaxed length, force on H away from its neighbour:
C1–H15 1.085 1.085 0.4
C1–H16 1.087 1.087 -0.5
C1–H17 1.087 1.087 0.0
C5–H18 1.093 1.093 -0.1
C6–H19 1.097 1.097 0.4
C8–H20 1.081 1.081 0.1
C9–H21 1.084 1.084 -0.1
C11–H22 1.076 1.076 1.2
C12–H23 0.988 1.074 91.9
C13–H24 1.074 1.074 0.7

# C=C(C)[C@@H](C#N)CC(F)F

Energy above the relaxed shape: 103.9 kcal/mol

atom x y z Fx Fy Fz
C1 -0.616 -0.508 2.276 9.5 113.7 -5.7
C2 -0.422 0.345 1.076 -13.9 -167.6 173.8
C3 -0.399 1.737 1.337 -6.7 94.2 -59.4
C4 -0.312 -0.537 -0.134 -97.1 143.3 -40.0
C5 -1.459 0.110 -0.970 33.0 -38.7 10.3
N6 -2.178 0.565 -1.738 -23.2 16.2 -16.3
C7 0.860 -0.239 -0.878 143.7 -81.5 52.5
C8 1.262 -0.998 -2.079 -111.8 -38.4 42.5
F9 2.382 -0.812 -2.639 72.2 5.1 -7.9
F10 1.012 -2.341 -1.693 27.7 10.6 -13.4
H11 -0.695 -0.099 3.420 5.0 -10.0 -72.7
H12 -0.783 -1.535 2.294 0.0 -39.0 -15.7
H13 0.679 2.167 0.795 -65.7 -10.9 51.6
H14 -1.239 2.150 0.524 43.7 -6.8 52.5
H15 -0.753 1.998 2.507 35.8 -10.4 -81.6
H16 -0.636 -1.476 -0.004 -7.7 -79.9 20.3
H17 1.127 0.716 -0.870 4.5 103.6 -22.0
H18 1.691 -0.509 -0.136 -13.0 -6.1 -11.5
H19 0.493 -0.812 -2.733 -36.2 3.0 -57.3

Bond to hydrogen, length, relaxed length, force on H away from its neighbour:
C1–H11 1.217 1.081 -72.0
C1–H12 1.041 1.081 38.2
C3–H13 1.281 1.090 -80.8
C3–H14 1.240 1.091 -66.3
C3–H15 1.250 1.086 -88.7
C4–H16 1.002 1.090 80.0
C7–H17 0.992 1.090 100.8
C7–H18 1.146 1.090 -15.4
C8–H19 1.026 1.090 64.2

# CO[C@@](C)(O)C1CC1

Energy above the relaxed shape: 6.8 kcal/mol

atom x y z Fx Fy Fz
C1 -0.835 0.090 -2.229 -36.7 29.6 47.2
O2 -0.046 -0.290 -1.107 -0.9 2.2 7.6
C3 -0.531 0.110 0.180 -1.5 41.5 -26.4
C4 -0.788 1.648 0.250 -47.9 -54.1 -22.8
O5 -1.753 -0.503 0.449 -6.1 10.4 -0.8
C6 0.489 -0.294 1.175 26.5 -15.3 -17.1
C7 1.960 -0.259 0.844 5.6 16.1 6.4
C8 1.277 -1.566 0.960 1.6 -12.5 47.2
H9 -0.456 -0.448 -3.039 11.4 -15.0 -30.0
H10 -0.804 1.189 -2.386 5.6 -14.5 -3.5
H11 -1.914 -0.154 -2.046 20.1 -0.7 -5.9
H12 -1.665 1.874 -0.389 11.9 -0.4 8.0
H13 0.032 2.195 -0.065 38.6 22.6 -12.7
H14 -1.059 1.873 1.243 -4.6 9.3 26.7
H15 -1.512 -1.404 0.609 -3.5 -21.6 4.2
H16 0.244 -0.051 2.171 -8.5 4.7 21.6
H17 2.216 0.068 -0.152 1.7 0.7 1.1
H18 2.627 0.052 1.655 -5.3 -3.6 -10.6
H19 1.094 -2.110 0.079 -3.4 -11.0 -19.3
H20 1.488 -2.173 1.870 -4.7 11.7 -21.1

Bond to hydrogen, length, relaxed length, force on H away from its neighbour:
C1–H9 1.044 1.086 35.2
C1–H10 1.111 1.092 -13.7
C1–H11 1.121 1.090 -20.2
C4–H12 1.108 1.087 -14.1
C4–H13 1.035 1.088 46.4
C4–H14 1.054 1.087 28.3
O5–H15 0.946 0.961 20.4
C6–H16 1.054 1.080 23.5
C7–H17 1.079 1.078 -0.4
C7–H18 1.095 1.079 -12.1
C8–H19 1.051 1.078 22.5
C8–H20 1.114 1.079 -24.5